Calculated bond lengths and angles of CP(C)/C=C\CN (isolated molecules, atoms numbered as in the SMILES, hydrogens last)

bond: length (Å)
C1-P2: 1.838
P2-C3: 1.841
P2-C4: 1.818
C4=C5: 1.339
C5-C6: 1.496
C6-N7: 1.465
C1-H8: 1.089
C1-H9: 1.091
C1-H10: 1.090
C3-H11: 1.090
C3-H12: 1.089
C3-H13: 1.091
C4-H14: 1.088
C5-H15: 1.085
C6-H16: 1.093
C6-H17: 1.092
N7-H18: 1.012
N7-H19: 1.011

angle: value (degrees)
C1-P2-C3: 98.5
C1-P2-C4: 98.2
C3-P2-C4: 98.7
P2-C4-C5: 125.4
C4-C5-C6: 126.2
C5-C6-N7: 109.2